Reaction enthalpies from bond strengths (computed, isolated molecules, 298.15 K, bond dissociation enthalpies in kJ/mol, ±2 kJ/mol)

CS(=O)C(F)CC#N + C (methane) -> CC(CC#N)S(C)=O + F (hydrogen fluoride): ΔH -53 kJ/mol
  broken: C-F in CS(=O)C(F)CC#N 455, C-H in C (methane) 438
  formed: C-C in CC(CC#N)S(C)=O 376, F-H in F (hydrogen fluoride) 570

CS(=O)C(F)C[N+](=O)[O-] + O (water) -> CS(=O)C(O)C[N+](=O)[O-] + F (hydrogen fluoride): ΔH -28 kJ/mol
  broken: C-F in CS(=O)C(F)C[N+](=O)[O-] 446, O-H in O (water) 496
  formed: C-O in CS(=O)C(O)C[N+](=O)[O-] 400, F-H in F (hydrogen fluoride) 570

C[Si](C)(C)C(F)CC1CC1 + F (hydrogen fluoride) -> C[Si](C)(C)C(F)F + CC1CC1 (methylcyclopropane): ΔH 36 kJ/mol
  broken: C-C in C[Si](C)(C)C(F)CC1CC1 348, F-H in F (hydrogen fluoride) 570
  formed: C-F in C[Si](C)(C)C(F)F 470, C-H in CC1CC1 (methylcyclopropane) 412